Enthalpies of isomers (computed, isolated molecules, 298.15 K, from a machine-learned potential, ±0.2 kcal/mol)

C7H11NO2:

isomer: enthalpy above the lowest of these (kcal/mol)
N[C@H]1C[C@H](C2CC2)C(=O)O1: 0.0
N[C@H]1C[C@@H](C2CC2)C(=O)O1: 0.0

C5H11NS:

CC(C)C/N=C\S: 0.0
CC(C)C/N=C/S: 0.1

C4H7NOS:

CS[C@H]1N[C@@H]1C=O: 0.0
CS[C@H]1N[C@H]1C=O: 2.0

C15H12F2O:

O[C@H](/C=C/c1ccc(F)cc1)c1ccc(F)cc1: 0.0
O[C@H](/C=C\c1ccc(F)cc1)c1ccc(F)cc1: 2.2

C12H24N4O4SSi:

CSC[Si](C)(C)[C@]1(Oc2nnno2)C[C@H](O)OCC[C@H]1CN: 0.0
CSC[Si](C)(C)[C@]1(Oc2nnno2)C[C@H](O)OCC[C@@H]1CN: 0.6
CSC[Si](C)(C)[C@]1(Oc2nnno2)C[C@@H](O)OCC[C@@H]1CN: 2.3
CSC[Si](C)(C)[C@]1(Oc2nnno2)C[C@@H](O)OCC[C@H]1CN: 2.8

C9H15NO:

C=CC[C@H](C=C)OC/C=C\N: 0.0
C=CC[C@H](C=C)OC/C=C/N: 1.9

C13H18FNO3S:

CO[C@H]1CC[C@H](F)[C@@H](NS(=O)(=O)c2ccccc2)C1: 0.0
CO[C@H]1CC[C@@H](F)[C@@H](NS(=O)(=O)c2ccccc2)C1: 1.2
CO[C@H]1CC[C@H](F)[C@H](NS(=O)(=O)c2ccccc2)C1: 1.4
CO[C@H]1CC[C@@H](F)[C@H](NS(=O)(=O)c2ccccc2)C1: 3.8

C17H18N4OS:

C=Cc1n[nH]cc1[C@H](C)N(/C=N/O)Cc1cccc2cscc12: 0.0
C=Cc1n[nH]cc1[C@H](C)N(/C=N\O)Cc1cccc2cscc12: 2.5